**Bonds broken and formed (computed, isolated molecules, 298.15 K, bond dissociation enthalpies in kJ/mol, ±2 kJ/mol)**

N#Cc1c[nH]c2cc(N)ccc12 + OO → Nc1ccc2c(O)c[nH]c2c1 + N#CO; broken C-C in N#Cc1c[nH]c2cc(N)ccc12 600.6, O-O in OO 209.5; formed C-O in Nc1ccc2c(O)c[nH]c2c1 471.4, C-O in N#CO 491.9; ΔH 810.1 - 963.3 = -153.2 kJ/mol